Molecules relaxed and distorted, computed positions (Å). Atoms in the order of the SMILES, hydrogens last

CCC/C(=N/Cc1ccco1)OC

67.0 kcal/mol higher:
atom x y z
C1 0.086 -0.632 -3.859
C2 -0.047 -0.474 -2.336
C3 0.367 0.890 -1.867
C4 0.441 1.032 -0.321
N5 0.047 0.033 0.348
C6 -0.127 0.289 1.842
C7 -0.453 -0.967 2.578
C8 -0.813 -2.262 2.156
C9 -1.037 -2.866 3.237
C10 -0.917 -2.135 4.339
O11 -0.425 -0.865 3.872
O12 0.635 2.213 0.137
C13 1.038 3.343 -0.691
H14 -0.639 0.094 -4.366
H15 -0.278 -1.593 -4.242
H16 1.069 -0.506 -4.284
H17 -1.015 -0.680 -1.962
H18 0.624 -1.245 -1.884
H19 -0.274 1.612 -2.247
H20 1.380 1.103 -2.286
H21 -0.628 1.093 2.106
H22 0.926 0.631 2.173
H23 -0.862 -2.470 1.067
H24 -1.471 -3.963 3.339
H25 -0.984 -2.233 5.381
H26 0.285 3.525 -1.341
H27 1.983 3.027 -1.243
H28 1.288 4.029 -0.080

Relaxed:
atom x y z
C1 0.012 -0.623 -3.853
C2 -0.045 -0.528 -2.335
C3 0.368 0.852 -1.853
C4 0.331 1.000 -0.360
N5 -0.016 0.043 0.390
C6 -0.015 0.292 1.821
C7 -0.438 -0.942 2.534
C8 -0.804 -2.179 2.122
C9 -1.096 -2.926 3.311
C10 -0.884 -2.083 4.348
O11 -0.480 -0.862 3.893
O12 0.680 2.200 0.186
C13 1.074 3.271 -0.663
H14 -0.654 0.104 -4.319
H15 -0.284 -1.612 -4.197
H16 1.021 -0.432 -4.222
H17 -1.050 -0.745 -1.975
H18 0.606 -1.274 -1.880
H19 -0.284 1.608 -2.301
H20 1.378 1.080 -2.207
H21 -0.689 1.116 2.075
H22 0.978 0.597 2.164
H23 -0.855 -2.503 1.099
H24 -1.421 -3.949 3.383
H25 -0.969 -2.181 5.413
H26 0.271 3.560 -1.338
H27 1.964 3.020 -1.238
H28 1.300 4.099 0.000

CO/C=C/C=C/C=C\[S@](C)=O

Relaxed:
atom x y z
C1 1.008 0.468 -4.529
O2 -0.271 1.055 -4.359
C3 -0.733 1.109 -3.097
C4 -0.131 0.665 -1.979
C5 -0.771 0.809 -0.694
C6 -0.245 0.382 0.472
C7 -0.925 0.571 1.733
C8 -0.509 0.149 2.939
S9 1.021 -0.700 3.203
C10 0.279 -2.236 3.769
O11 1.653 -0.084 4.395
H12 1.223 0.514 -5.590
H13 1.002 -0.571 -4.196
H14 1.763 1.024 -3.972
H15 -1.707 1.579 -3.064
H16 0.842 0.196 -2.011
H17 -1.741 1.297 -0.678
H18 0.721 -0.110 0.476
H19 -1.865 1.112 1.690
H20 -1.058 0.360 3.850
H21 -0.350 -2.020 4.631
H22 1.095 -2.895 4.054
H23 -0.301 -2.675 2.959

28.4 kcal/mol higher:
atom x y z
C1 1.008 0.468 -4.529
O2 -0.271 1.055 -4.359
C3 -0.733 1.109 -3.097
C4 -0.131 0.665 -1.979
C5 -0.771 0.809 -0.694
C6 -0.245 0.382 0.472
C7 -0.736 0.464 1.742
C8 -0.509 0.149 2.939
S9 1.021 -0.700 3.203
C10 0.279 -2.236 3.769
O11 1.653 -0.084 4.395
H12 1.223 0.514 -5.590
H13 1.002 -0.571 -4.196
H14 1.763 1.024 -3.972
H15 -1.707 1.579 -3.064
H16 0.842 0.196 -2.011
H17 -1.741 1.297 -0.678
H18 0.721 -0.110 0.476
H19 -1.865 1.112 1.690
H20 -1.058 0.360 3.850
H21 -0.350 -2.020 4.631
H22 1.095 -2.895 4.054
H23 -0.301 -2.675 2.959

COC(=O)C[C@](O)(C#N)C(C)(C)C

52.2 kcal/mol higher:
atom x y z
C1 -2.125 -1.191 -3.754
O2 -1.866 -1.199 -2.352
C3 -1.137 -0.211 -1.875
O4 -0.585 0.642 -2.688
C5 -0.897 -0.140 -0.520
C6 0.464 0.314 -0.077
O7 0.641 1.740 -0.484
C8 1.505 -0.449 -0.667
N9 2.331 -1.197 -1.167
C10 0.742 0.396 1.435
C11 0.667 -1.055 2.115
C12 -0.391 1.130 2.242
C13 2.126 0.960 1.783
H14 -2.721 -0.136 -4.038
H15 -2.840 -1.967 -3.948
H16 -1.257 -1.344 -4.330
H17 -1.717 0.290 -0.010
H18 -0.971 -1.189 -0.128
H19 0.301 1.669 -1.429
H20 0.929 -1.115 3.184
H21 -0.343 -1.559 2.035
H22 1.347 -1.780 1.599
H23 -0.084 1.322 3.237
H24 -1.409 0.795 2.188
H25 -0.410 2.208 1.759
H26 2.137 1.975 1.454
H27 2.300 1.000 2.891
H28 2.900 0.352 1.384

Relaxed:
atom x y z
C1 -2.158 -1.176 -3.744
O2 -1.889 -1.173 -2.332
C3 -1.074 -0.204 -1.923
O4 -0.586 0.615 -2.669
C5 -0.868 -0.239 -0.430
C6 0.491 0.348 -0.019
O7 0.607 1.680 -0.458
C8 1.544 -0.487 -0.664
N9 2.335 -1.160 -1.173
C10 0.716 0.340 1.519
C11 0.672 -1.084 2.071
C12 -0.357 1.189 2.199
C13 2.089 0.948 1.809
H14 -2.605 -0.231 -4.041
H15 -2.846 -1.997 -3.902
H16 -1.236 -1.329 -4.295
H17 -1.654 0.371 0.018
H18 -0.985 -1.261 -0.082
H19 0.370 1.682 -1.397
H20 0.921 -1.060 3.132
H21 -0.318 -1.531 1.979
H22 1.394 -1.732 1.574
H23 -0.123 1.271 3.261
H24 -1.346 0.739 2.121
H25 -0.390 2.191 1.775
H26 2.150 1.968 1.439
H27 2.257 0.956 2.886
H28 2.887 0.364 1.347

CCC1=CCC[C@H]1[Si](C)(C)C

Relaxed:
atom x y z
C1 -0.787 -3.245 1.298
C2 -0.462 -2.308 0.145
C3 -0.934 -0.900 0.338
C4 -1.617 -0.411 1.380
C5 -1.965 1.042 1.197
C6 -1.714 1.261 -0.306
C7 -0.688 0.169 -0.704
Si8 1.073 0.860 -0.728
C9 1.205 2.039 -2.176
C10 2.368 -0.476 -0.938
C11 1.413 1.776 0.865
H12 -0.425 -4.250 1.092
H13 -1.862 -3.301 1.465
H14 -0.322 -2.903 2.223
H15 -0.909 -2.690 -0.778
H16 0.615 -2.308 -0.037
H17 -1.880 -0.974 2.264
H18 -2.993 1.270 1.479
H19 -1.320 1.678 1.811
H20 -2.644 1.092 -0.850
H21 -1.386 2.277 -0.531
H22 -0.892 -0.216 -1.710
H23 1.076 1.512 -3.123
H24 2.185 2.519 -2.196
H25 0.451 2.826 -2.126
H26 2.139 -1.142 -1.771
H27 3.338 -0.016 -1.139
H28 2.474 -1.083 -0.039
H29 0.784 2.662 0.963
H30 1.229 1.136 1.729
H31 2.454 2.101 0.903

59.7 kcal/mol higher:
atom x y z
C1 -0.739 -3.289 1.235
C2 -0.539 -2.297 0.155
C3 -0.905 -0.849 0.320
C4 -1.544 -0.495 1.416
C5 -1.956 0.957 1.180
C6 -1.735 1.278 -0.398
C7 -0.701 0.025 -0.797
Si8 1.029 0.770 -0.726
C9 1.244 2.019 -2.133
C10 2.400 -0.564 -0.961
C11 1.398 1.812 0.918
H12 -0.458 -4.195 1.091
H13 -1.867 -3.361 1.557
H14 -0.297 -2.930 2.301
H15 -0.914 -2.646 -0.783
H16 0.632 -2.293 -0.074
H17 -1.965 -1.014 2.239
H18 -3.006 1.246 1.456
H19 -1.320 1.636 1.746
H20 -2.697 1.060 -0.822
H21 -1.403 2.283 -0.552
H22 -0.875 -0.228 -1.711
H23 1.071 1.521 -3.145
H24 2.279 2.501 -2.113
H25 0.523 2.861 -2.174
H26 2.194 -1.199 -1.786
H27 3.275 0.007 -1.146
H28 2.496 -1.081 -0.016
H29 0.790 2.693 1.001
H30 1.277 1.109 1.701
H31 2.438 2.078 0.883

CCCN(C)/C=C\CCl

117.7 kcal/mol higher:
atom x y z
C1 -1.988 0.235 1.173
C2 -2.041 -1.020 0.626
C3 -0.551 -1.584 0.667
N4 0.391 -0.674 0.024
C5 0.447 -0.607 -1.458
C6 1.299 0.144 0.678
C7 1.810 1.192 0.291
C8 1.948 1.796 -1.093
Cl9 3.220 1.435 -2.230
H10 -1.530 1.169 0.817
H11 -3.093 0.471 1.320
H12 -1.652 0.218 2.328
H13 -2.663 -1.668 1.011
H14 -2.283 -1.046 -0.595
H15 -0.158 -1.554 1.591
H16 -0.682 -2.554 0.263
H17 -0.514 -0.011 -1.904
H18 -0.098 -1.748 -1.951
H19 1.288 -0.490 -1.885
H20 1.210 -0.072 1.659
H21 2.476 1.691 1.040
H22 1.159 1.788 -1.926
H23 2.032 2.918 -0.895

Relaxed:
atom x y z
C1 -2.084 0.326 1.241
C2 -1.946 -1.059 0.628
C3 -0.513 -1.586 0.670
N4 0.440 -0.762 -0.049
C5 0.279 -0.711 -1.483
C6 1.166 0.166 0.643
C7 1.837 1.270 0.244
C8 1.908 1.889 -1.096
Cl9 3.329 1.296 -2.082
H10 -1.468 1.054 0.713
H11 -3.116 0.669 1.205
H12 -1.767 0.324 2.285
H13 -2.585 -1.772 1.153
H14 -2.292 -1.044 -0.409
H15 -0.180 -1.656 1.706
H16 -0.482 -2.594 0.247
H17 -0.471 0.019 -1.805
H18 -0.040 -1.693 -1.828
H19 1.230 -0.476 -1.956
H20 1.218 -0.067 1.700
H21 2.430 1.743 1.013
H22 1.042 1.702 -1.718
H23 2.067 2.959 -1.024

N[C@H](O)/C=C/c1ccco1

42.9 kcal/mol higher:
atom x y z
N1 -2.926 -0.914 -1.271
C2 -1.868 -0.016 -1.602
O3 -1.180 -0.358 -2.836
C4 -1.067 0.328 -0.466
C5 0.234 -0.072 -0.309
C6 1.175 0.106 0.756
C7 2.383 -0.191 0.913
C8 2.858 0.230 2.296
C9 1.597 0.747 2.769
O10 0.634 0.638 1.888
H11 -2.462 -1.779 -1.067
H12 -3.475 -1.049 -2.047
H13 -2.479 0.979 -1.812
H14 -0.686 0.400 -3.041
H15 -1.551 0.724 0.458
H16 0.708 -0.508 -1.301
H17 3.095 -0.653 0.199
H18 3.684 0.160 2.782
H19 1.365 1.205 3.713

Relaxed:
atom x y z
N1 -2.918 -0.931 -1.278
C2 -1.935 0.057 -1.605
O3 -1.216 -0.340 -2.772
C4 -1.039 0.274 -0.420
C5 0.256 -0.059 -0.397
C6 1.128 0.124 0.739
C7 2.441 -0.185 0.934
C8 2.765 0.230 2.262
C9 1.626 0.758 2.773
O10 0.618 0.703 1.863
H11 -2.460 -1.802 -1.044
H12 -3.520 -1.098 -2.073
H13 -2.469 0.988 -1.823
H14 -0.661 0.393 -3.048
H15 -1.511 0.700 0.455
H16 0.715 -0.505 -1.269
H17 3.090 -0.652 0.214
H18 3.711 0.149 2.768
H19 1.377 1.197 3.721